## Conformers (calculated, gas phase, atoms numbered as in the SMILES, hydrogens last, ±0.1 kcal/mol)

### C[S@](=O)CCCC(=O)O

conformer	shape	ΔE (kcal/mol)
1	C1-S2-C4-C5 179°; S2-C4-C5-C6 -64°; C4-C5-C6-C7 -56°; C5-C6-C7-O8 -87°; C6-C7-O9-H19 -3°; hydrogen bond O9-H···O3 1.75 Å	0.00
2	C1-S2-C4-C5 175°; S2-C4-C5-C6 -174°; C4-C5-C6-C7 -68°; C5-C6-C7-O8 -4°; C6-C7-O9-H19 179°	1.72

### C[S@](=O)CCCO

conformer	shape	ΔE (kcal/mol)
1	C1-S2-C4-C5 49°; S2-C4-C5-C6 61°; C4-C5-C6-O7 -76°; C5-C6-O7-H17 74°; hydrogen bond O7-H···O3 1.79 Å	0.00
2	C1-S2-C4-C5 -177°; S2-C4-C5-C6 -69°; C4-C5-C6-O7 78°; C5-C6-O7-H17 -71°; hydrogen bond O7-H···O3 1.85 Å	0.87
3	C1-S2-C4-C5 51°; S2-C4-C5-C6 52°; C4-C5-C6-O7 43°; C5-C6-O7-H17 -84°; hydrogen bond O7-H···O3 1.93 Å	1.62
4	C1-S2-C4-C5 118°; S2-C4-C5-C6 -87°; C4-C5-C6-O7 50°; C5-C6-O7-H17 38°; hydrogen bond O7-H···O3 1.86 Å	1.86
5	C1-S2-C4-C5 173°; S2-C4-C5-C6 66°; C4-C5-C6-O7 59°; C5-C6-O7-H17 -176°	3.28

### C[S@](=O)CCF

conformer	shape	ΔE (kcal/mol)
1	C1-S2-C4-C5 66°; S2-C4-C5-F6 -84°	0.00
2	C1-S2-C4-C5 173°; S2-C4-C5-F6 70°	0.29
3	C1-S2-C4-C5 -80°; S2-C4-C5-F6 71°	0.93
4	C1-S2-C4-C5 66°; S2-C4-C5-F6 167°	1.80
5	C1-S2-C4-C5 -68°; S2-C4-C5-F6 -165°	2.71